## Calculated heats of reaction (gas phase, 298.15 K, ±3 kJ/mol)

reaction: heat of reaction (kJ/mol); Gibbs energy of reaction (kJ/mol)
COC(=O)c1cccc(OCC#N)c1 + water, O ⇌ COC(=O)c1cccc(OCC(N)=O)c1: -95; -47
COC(=O)c1cccc(OCC#N)c1 + chlorine, ClCl ⇌ COC(=O)c1cccc(OC(Cl)C#N)c1 + hydrogen chloride, Cl: -106; -103
COC(=O)c1cccc(OCC#N)c1 + nitric acid, O[N+](=O)[O-] ⇌ COC(=O)c1ccc([N+](=O)[O-])c(OCC#N)c1 + water, O: -100; -94
COC(=O)c1cccc(OCC#N)c1 + chlorine, ClCl ⇌ N#CCOc1cccc(C(=O)OCCl)c1 + hydrogen chloride, Cl: -111; -109
COC(=O)c1cccc(OCC#N)c1 + chlorine, ClCl ⇌ COC(=O)c1cc(Cl)cc(OCC#N)c1 + hydrogen chloride, Cl: -119; -117
COC(=O)c1cccc(OCC#N)c1 + methane, C ⇌ hydrogen cyanide, C#N + CCOc1cccc(C(=O)OC)c1: 9; 7
COC(=O)c1cccc(OCC#N)c1 + water, O ⇌ methanol, CO + N#CCOc1cccc(C(=O)O)c1: 22; 17
COC(=O)c1cccc(OCC#N)c1 + chlorine, ClCl ⇌ COC(=O)c1cc(OCC#N)ccc1Cl + hydrogen chloride, Cl: -99; -96
C1OC2COC2CS1 + chlorine, ClCl ⇌ ClC1OC2COC2CS1 + hydrogen chloride, Cl: -133; -130
C1OC2COC2CS1 + hydrogen peroxide, OO ⇌ O=S1COC2COC2C1 + water, O: -211; -204
C1OC2COC2CS1 + chlorine, ClCl ⇌ ClC1OC2CSCOC12 + hydrogen chloride, Cl: -137; -134
O=COC(=O)CC(=O)O + water, O ⇌ malonic acid, O=C(O)CC(=O)O + formic acid, O=CO: -36; -38
O=COC(=O)CC(=O)O + methylamine, CN ⇌ CNC(=O)CC(=O)OC=O + water, O: -38; -35
O=COC(=O)CC(=O)O + methanol, CO ⇌ COC(=O)CC(=O)OC=O + water, O: -23; -17
O=COC(=O)CC(=O)O + hydrogen peroxide, OO ⇌ O=C(O)CC(=O)OC(=O)O + water, O: -340; -331
O=COC(=O)CC(=O)O ⇌ CC(=O)OC=O + carbon dioxide, O=C=O: -47; -93
O=COC(=O)CC(=O)O + methane, C ⇌ CCC(=O)OC=O + formic acid, O=CO: 21; 11
O=COC(=O)CC(=O)O + chlorine, ClCl ⇌ O=COC(=O)C(Cl)C(=O)O + hydrogen chloride, Cl: -86; -83
O=COC(=O)CC(=O)O + methane, C ⇌ propionic acid, CCC(=O)O + O=COC=O: 27; 17
COc1cc(C(=O)O)on1 + methylamine, CN ⇌ CNC(=O)c1cc(OC)no1 + water, O: -47; -45
COc1cc(C(=O)O)on1 ⇌ COc1ccon1 + carbon dioxide, O=C=O: -36; -79
COc1cc(C(=O)O)on1 + chlorine, ClCl ⇌ COc1noc(C(=O)O)c1Cl + hydrogen chloride, Cl: -96; -94
COc1cc(C(=O)O)on1 + nitric acid, O[N+](=O)[O-] ⇌ COc1noc(C(=O)O)c1[N+](=O)[O-] + water, O: -75; -67
COc1cc(C(=O)O)on1 + methanol, CO ⇌ COC(=O)c1cc(OC)no1 + water, O: -24; -19
COc1cc(C(=O)O)on1 + chlorine, ClCl ⇌ O=C(O)c1cc(OCCl)no1 + hydrogen chloride, Cl: -117; -114
COc1cc(C(=O)O)on1 + methane, C ⇌ COc1cc(C)on1 + formic acid, O=CO: 8; -2
CSCC(=O)N(C)CF + methane, C ⇌ CCSC + CN(C=O)CF: 28; 19
CSCC(=O)N(C)CF + water, O ⇌ CNCF + CSCC(=O)O: 15; 11
CSCC(=O)N(C)CF + chlorine, ClCl ⇌ CSCC(=O)N(C)C(F)Cl + hydrogen chloride, Cl: -119; -114
CSCC(=O)N(C)CF + chlorine, ClCl ⇌ CN(CF)C(=O)CSCCl + hydrogen chloride, Cl: -107; -103
CSCC(=O)N(C)CF + hydrogen peroxide, OO ⇌ CN(CF)C(=O)CS(C)=O + water, O: -222; -214
CSCC(=O)N(C)CF + methane, C ⇌ CC(=O)N(C)CF + dimethyl sulfide, CSC: 12; 5
CN(C)COC(=O)CCN + chlorine, ClCl ⇌ CN(C)C(Cl)OC(=O)CCN + hydrogen chloride, Cl: -135; -132
CN(C)COC(=O)CCN + water, O ⇌ CN(C)CO + NCCC(=O)O: 17; 11
CN(C)COC(=O)CCN + methane, C ⇌ CC(=O)OCN(C)C + ethylamine, CCN: 17; 4
CN(C)COC(=O)CCN + methane, C ⇌ CCCN + CN(C)COC=O: 47; 36
CN(C)COC(=O)CCN + chlorine, ClCl ⇌ CN(C)COC(=O)C(Cl)CN + hydrogen chloride, Cl: -111; -108
C#Cc1ccccc1CO + nitric acid, O[N+](=O)[O-] ⇌ C#Cc1cccc([N+](=O)[O-])c1CO + water, O: -114; -106
C#Cc1ccccc1CO + nitric acid, O[N+](=O)[O-] ⇌ C#Cc1c(CO)cccc1[N+](=O)[O-] + water, O: -105; -100
C#Cc1ccccc1CO + hydrogen, [H][H] ⇌ C=Cc1ccccc1CO: -164; -127
C#Cc1ccccc1CO + methane, C ⇌ acetylene, C#C + Cc1ccccc1CO: 37; 36
C#Cc1ccccc1CO + chlorine, ClCl ⇌ C#Cc1ccc(Cl)cc1CO + hydrogen chloride, Cl: -122; -120
C#Cc1ccccc1CO + chlorine, ClCl ⇌ C#Cc1ccccc1C(O)Cl + hydrogen chloride, Cl: -134; -132
C#Cc1ccccc1CO + chlorine, ClCl ⇌ C#Cc1cccc(Cl)c1CO + hydrogen chloride, Cl: -117; -115
C#Cc1ccccc1CO ⇌ C#Cc1ccccc1C=O + hydrogen, [H][H]: 66; 29
CC(=O)NCOc1cccc(N)c1 + nitric acid, O[N+](=O)[O-] ⇌ CC(=O)NCOc1ccc([N+](=O)[O-])c(N)c1 + water, O: -137; -130
CC(=O)NCOc1cccc(N)c1 + methane, C ⇌ ethane, CC + Nc1cccc(OCNC=O)c1: 46; 44
CC(=O)NCOc1cccc(N)c1 + chlorine, ClCl ⇌ Nc1cccc(OCNC(=O)CCl)c1 + hydrogen chloride, Cl: -111; -105
CC(=O)NCOc1cccc(N)c1 + chlorine, ClCl ⇌ CC(=O)NCOc1cc(N)ccc1Cl + hydrogen chloride, Cl: -116; -114
CC(=O)NCOc1cccc(N)c1 + chlorine, ClCl ⇌ CC(=O)NC(Cl)Oc1cccc(N)c1 + hydrogen chloride, Cl: -122; -122
CC(=O)NCOc1cccc(N)c1 + chlorine, ClCl ⇌ CC(=O)NCOc1cc(N)cc(Cl)c1 + hydrogen chloride, Cl: -125; -122
CC(=O)NCOc1cccc(N)c1 + water, O ⇌ acetic acid, CC(=O)O + NCOc1cccc(N)c1: 16; 9
CC(=O)NCOc1cccc(N)c1 + nitric acid, O[N+](=O)[O-] ⇌ CC(=O)NCOc1cccc(N)c1[N+](=O)[O-] + water, O: -115; -108